Enthalpies of homolysis, computed (isolated molecules, 298.15 K, ±0.4 kcal/mol)

**CSC1C=COC1**

bond  radicals formed       enthalpy of homolysis (kcal/mol)
C-S   [CH3] + [S]C1C=COC1   74.5
C-S   C[S] + [CH]1C=COC1    56.9
C-H   [CH2]SC1C=COC1 + [H]  94.1
C-H   CS[C]1C=COC1 + [H]    81.5
C-H   CSC1[C]=COC1 + [H]    119.3
C-H   CSC1C=[C]OC1 + [H]    115.9
C-H   CSC1[CH]OC=C1 + [H]   92.6

**CN(C)CC=CF**

bond  radicals formed       enthalpy of homolysis (kcal/mol)
C-N   [CH3] + C[N]CC=CF     79.1
C-N   C[N]C + [CH2]C=CF     64.8
C-C   [CH2]N(C)C + [CH]=CF  96.2
C-F   [CH]=CCN(C)C + [F]    124.0
C-H   [CH2]N(C)CC=CF + [H]  93.7
C-H   CN(C)[CH]C=CF + [H]   79.3
C-H   CN(C)C[C]=CF + [H]    112.1
C-H   CN(C)CC=[C]F + [H]    112.9